Calculated conformers of N[C@]1(Sc2ccc3cccnc3n2)NCCC[C@H]2CCCCC[C@@H]21 (isolated molecules, atoms numbered as in the SMILES, hydrogens last, ±0.1 kcal/mol)

conformer,shape,energy above the lowest (kcal/mol)
1,H25-N1-C2-S3 -46°; N1-C2-S3-C4 -63°; C2-S3-C4-C5 -178°; hydrogen bond N14-H···N13 2.12 Å,0.00
2,H25-N1-C2-S3 58°; N1-C2-S3-C4 -64°; C2-S3-C4-C5 -173°; hydrogen bond N1-H···N13 2.17 Å,2.51
3,H25-N1-C2-S3 177°; N1-C2-S3-C4 -67°; C2-S3-C4-C5 -175°; hydrogen bond N1-H···N13 2.20 Å,3.29
4,H25-N1-C2-S3 49°; N1-C2-S3-C4 54°; C2-S3-C4-C5 179°; hydrogen bond N1-H···N13 2.14 Å,4.55
5,H25-N1-C2-S3 -64°; N1-C2-S3-C4 -56°; C2-S3-C4-C5 -178°; hydrogen bond N1-H···N13 2.17 Å,5.09